Bonds broken and formed (computed, gas phase, 298.15 K, bond dissociation enthalpies in kcal/mol, machine-learned potential, ±0.5 kcal/mol)

C=CC(=C)C#CC + ClCl -> C=CCl + C=C(Cl)C#CC; broken C-C in C=CC(=C)C#CC 105.3, Cl-Cl in ClCl 57.8; formed C-Cl in C=CCl 94.6, C-Cl in C=C(Cl)C#CC 83.3; ΔH 163.1 - 177.9 = -14.8 kcal/mol

CS(N)(=O)=O + CCl -> CNS(C)(=O)=O + Cl; broken N-H in CS(N)(=O)=O 105.9, C-Cl in CCl 83.6; formed N-C in CNS(C)(=O)=O 86.8, H-Cl in Cl 103.0; ΔH 189.5 - 189.8 = -0.3 kcal/mol